# Conformers (calculated, gas phase, atoms numbered as in the SMILES, hydrogens last, ±0.004 eV)

## C=C[C@@H](C=O)S/C=C/OC

| conformer | shape | ΔE (eV) |
| --- | --- | --- |
| 1 | C1-C2-C3-C4 130°; C2-C3-C4-O5 21°; C2-C3-S6-C7 -61°; C3-S6-C7-C8 108°; C7-C8-O9-C10 2° | 0.000 |
| 2 | C1-C2-C3-C4 126°; C2-C3-C4-O5 -139°; C2-C3-S6-C7 178°; C3-S6-C7-C8 -111°; C7-C8-O9-C10 -3° | 0.016 |
| 3 | C1-C2-C3-C4 129°; C2-C3-C4-O5 -137°; C2-C3-S6-C7 178°; C3-S6-C7-C8 112°; C7-C8-O9-C10 3° | 0.022 |
| 4 | C1-C2-C3-C4 16°; C2-C3-C4-O5 -132°; C2-C3-S6-C7 167°; C3-S6-C7-C8 108°; C7-C8-O9-C10 3° | 0.047 |
| 5 | C1-C2-C3-C4 139°; C2-C3-C4-O5 12°; C2-C3-S6-C7 77°; C3-S6-C7-C8 -100°; C7-C8-O9-C10 -177° | 0.146 |

## C=C[C@@H](C=O)S/C=C\OC

| conformer | shape | ΔE (eV) |
| --- | --- | --- |
| 1 | C1-C2-C3-C4 126°; C2-C3-C4-O5 -138°; C2-C3-S6-C7 178°; C3-S6-C7-C8 -170°; C7-C8-O9-C10 176° | 0.000 |
| 2 | C1-C2-C3-C4 125°; C2-C3-C4-O5 19°; C2-C3-S6-C7 -62°; C3-S6-C7-C8 153°; C7-C8-O9-C10 -169° | 0.002 |
| 3 | C1-C2-C3-C4 129°; C2-C3-C4-O5 20°; C2-C3-S6-C7 -61°; C3-S6-C7-C8 149°; C7-C8-O9-C10 -169° | 0.002 |
| 4 | C1-C2-C3-C4 135°; C2-C3-C4-O5 1°; C2-C3-S6-C7 66°; C3-S6-C7-C8 50°; C7-C8-O9-C10 172° | 0.043 |
| 5 | C1-C2-C3-C4 0°; C2-C3-C4-O5 24°; C2-C3-S6-C7 -62°; C3-S6-C7-C8 175°; C7-C8-O9-C10 -168° | 0.045 |

## C=C[C@@H](C=O)S/C=C\OC(F)(F)F

| conformer | shape | ΔE (eV) |
| --- | --- | --- |
| 1 | C1-C2-C3-C4 127°; C2-C3-C4-O5 21°; C2-C3-S6-C7 -62°; C3-S6-C7-C8 160°; C7-C8-O9-C10 -171° | 0.000 |
| 2 | C1-C2-C3-C4 128°; C2-C3-C4-O5 21°; C2-C3-S6-C7 -62°; C3-S6-C7-C8 160°; C7-C8-O9-C10 -162° | 0.000 |
| 3 | C1-C2-C3-C4 129°; C2-C3-C4-O5 21°; C2-C3-S6-C7 -61°; C3-S6-C7-C8 158°; C7-C8-O9-C10 -158° | 0.001 |
| 4 | C1-C2-C3-C4 128°; C2-C3-C4-O5 21°; C2-C3-S6-C7 -62°; C3-S6-C7-C8 159°; C7-C8-O9-C10 172° | 0.003 |
| 5 | C1-C2-C3-C4 130°; C2-C3-C4-O5 6°; C2-C3-S6-C7 69°; C3-S6-C7-C8 157°; C7-C8-O9-C10 -178° | 0.061 |

## C=C[C@@H](C=O)S/C=C/c1ccc(C(F)(F)F)cc1

| conformer | shape | ΔE (eV) |
| --- | --- | --- |
| 1 | C1-C2-C3-C4 127°; C2-C3-C4-O5 21°; C2-C3-S6-C7 -60°; C3-S6-C7-C8 149°; C7-C8-C9-C10 176° | 0.000 |
| 2 | C1-C2-C3-C4 128°; C2-C3-C4-O5 21°; C2-C3-S6-C7 -60°; C3-S6-C7-C8 148°; C7-C8-C9-C10 2° | 0.002 |
| 3 | C1-C2-C3-C4 124°; C2-C3-C4-O5 -141°; C2-C3-S6-C7 175°; C3-S6-C7-C8 -154°; C7-C8-C9-C10 -175° | 0.003 |
| 4 | C1-C2-C3-C4 125°; C2-C3-C4-O5 -141°; C2-C3-S6-C7 176°; C3-S6-C7-C8 -157°; C7-C8-C9-C10 2° | 0.003 |
| 5 | C1-C2-C3-C4 -4°; C2-C3-C4-O5 28°; C2-C3-S6-C7 -61°; C3-S6-C7-C8 159°; C7-C8-C9-C10 173° | 0.040 |

## C=C[C@@H](C=O)S/C=C\c1ccccc1

| conformer | shape | ΔE (eV) |
| --- | --- | --- |
| 1 | C1-C2-C3-C4 125°; C2-C3-C4-O5 -134°; C2-C3-S6-C7 -179°; C3-S6-C7-C8 164°; C7-C8-C9-C10 28° | 0.000 |
| 2 | C1-C2-C3-C4 127°; C2-C3-C4-O5 18°; C2-C3-S6-C7 -62°; C3-S6-C7-C8 158°; C7-C8-C9-C10 27° | 0.006 |
| 3 | C1-C2-C3-C4 -138°; C2-C3-C4-O5 11°; C2-C3-S6-C7 -67°; C3-S6-C7-C8 -163°; C7-C8-C9-C10 -26° | 0.009 |
| 4 | C1-C2-C3-C4 128°; C2-C3-C4-O5 18°; C2-C3-S6-C7 -66°; C3-S6-C7-C8 -178°; C7-C8-C9-C10 -19° | 0.019 |
| 5 | C1-C2-C3-C4 128°; C2-C3-C4-O5 17°; C2-C3-S6-C7 -68°; C3-S6-C7-C8 -171°; C7-C8-C9-C10 156° | 0.020 |

## C=C[C@@H](C=O)S/C=C/c1ccco1

| conformer | shape | ΔE (eV) |
| --- | --- | --- |
| 1 | C1-C2-C3-C4 128°; C2-C3-C4-O5 19°; C2-C3-S6-C7 -60°; C3-S6-C7-C8 140°; C7-C8-C9-C10 178° | 0.000 |
| 2 | C1-C2-C3-C4 127°; C2-C3-C4-O5 -131°; C2-C3-S6-C7 -178°; C3-S6-C7-C8 146°; C7-C8-C9-C10 178° | 0.013 |
| 3 | C1-C2-C3-C4 -13°; C2-C3-C4-O5 21°; C2-C3-S6-C7 -64°; C3-S6-C7-C8 -143°; C7-C8-C9-C10 -178° | 0.045 |
| 4 | C1-C2-C3-C4 130°; C2-C3-C4-O5 20°; C2-C3-S6-C7 -58°; C3-S6-C7-C8 141°; C7-C8-C9-C10 -7° | 0.046 |
| 5 | C1-C2-C3-C4 132°; C2-C3-C4-O5 9°; C2-C3-S6-C7 73°; C3-S6-C7-C8 147°; C7-C8-C9-C10 -180° | 0.046 |